## Electron affinities of radicals (computed, isolated molecules, 298.15 K, ±0.02 eV)

{"radical": "C=CCC(C=C)CC(C=C)C[NH]", "anion": "C=CCC(C=C)CC(C=C)C[NH-]", "electron_affinity_ev": 1.073}
{"radical": "CC(C)(C)N1CCC[CH]C1=O", "anion": "CC(C)(C)N1CCC[CH-]C1=O", "electron_affinity_ev": 1.366}
{"radical": "COCC=C=C[NH]", "anion": "COCC=C=C[NH-]", "electron_affinity_ev": 1.671}
{"radical": "NC(=O)[C]1CCN(C(F)(F)F)CC1", "anion": "NC(=O)[C-]1CCN(C(F)(F)F)CC1", "electron_affinity_ev": 1.729}
{"radical": "[NH]c1cccc(NCCl)c1", "anion": "[NH-]c1cccc(NCCl)c1", "electron_affinity_ev": 1.824}
{"radical": "CC(C)(C)C1CCC(C[O])C1", "anion": "CC(C)(C)C1CCC(C[O-])C1", "electron_affinity_ev": 1.992}
{"radical": "[CH2]C(=O)c1ccc(C(C)(C)C)nc1", "anion": "[CH2-]C(=O)c1ccc(C(C)(C)C)nc1", "electron_affinity_ev": 2.240}
{"radical": "CS(=O)(=O)[C]1CN(C(N)=O)CCO1", "anion": "CS(=O)(=O)[C-]1CN(C(N)=O)CCO1", "electron_affinity_ev": 2.273}
{"radical": "[CH2]S(=O)(=O)C1CN(C(N)=O)CCO1", "anion": "[CH2-]S(=O)(=O)C1CN(C(N)=O)CCO1", "electron_affinity_ev": 2.556}
{"radical": "O=C([CH]C1CO1)CC(O)OC(F)(F)F", "anion": "O=C([CH-]C1CO1)CC(O)OC(F)(F)F", "electron_affinity_ev": 2.923}
{"radical": "CS(=O)(=O)C1CN(C([NH])=O)CCO1", "anion": "CS(=O)(=O)C1CN(C([NH-])=O)CCO1", "electron_affinity_ev": 3.124}
{"radical": "[NH]C(=O)C1CCN(C(F)(F)F)CC1", "anion": "[NH-]C(=O)C1CCN(C(F)(F)F)CC1", "electron_affinity_ev": 3.217}